Bonds broken and formed (calculated, gas phase, 298.15 K, bond dissociation enthalpies in kJ/mol, ±2 kJ/mol)

C=C=CCc1ccncc1 + S → C=C=CS + Cc1ccncc1; broken C-C in C=C=CCc1ccncc1 285, S-H in S 380; formed C-S in C=C=CS 267, C-H in Cc1ccncc1 380; ΔH 665 - 647 = 18 kJ/mol